Reaction thermochemistry, calculated (gas phase, 298.15 K, ±3 kJ/mol)

reaction: type | heat of reaction (kJ/mol)
NCCN=CCC1CC1 + ClCl (chlorine) = NC(Cl)CN=CCC1CC1 + Cl (hydrogen chloride): chlorination of a saturated carbon | -151
NCCN=CCC1CC1 + [H][H] (hydrogen) = CC(C)CC=NCCN: opening of the three-membered ring with hydrogen | -157
NCCN=CCC1CC1 + C (methane) = CCN=CCC1CC1 + CN (methylamine): exchange of groups with methane | 24
NCCN=CCC1CC1 + C (methane) = CC1CC1 (methylcyclopropane) + CC=NCCN: exchange of groups with methane | 11
NCCN=CCC1CC1 + ClCl (chlorine) = NCCN=CCC1(Cl)CC1 + Cl (hydrogen chloride): chlorination of a saturated carbon | -123
NCCN=CCC1CC1 + [H][H] (hydrogen) = NCCNCCC1CC1: hydrogenation of the C=N bond | -79
NCCN=CCC1CC1 + [H][H] (hydrogen) = CCCCC=NCCN: opening of the three-membered ring with hydrogen | -152